Effects of one substituent (calculated, gas phase, 298.15 K, from a machine-learned potential, ±0.5 kcal/mol)

**Bond dissociation enthalpy**

substituent    molecule                     product                              bond dissociation enthalpy (kcal/mol)
chloro         O=CCNc1cccc(Cl)c1            O=CCNc1cc[c]c(Cl)c1 + [H]            115.6
isopropyl      CC(C)c1cccc(NCC=O)c1         CC(C)c1[c]ccc(NCC=O)c1 + [H]         113.1
cyano          N#Cc1cccc(NCC=O)c1           N#Cc1[c]ccc(NCC=O)c1 + [H]           115.6
nitro          O=CCNc1cccc([N+](=O)[O-])c1  O=CCNc1cc[c]c([N+](=O)[O-])c1 + [H]  116.6
methoxy        COc1cccc(NCC=O)c1            COc1[c]ccc(NCC=O)c1 + [H]            113.7
fluoro         O=CCNc1cccc(F)c1             O=CCNc1cc[c]c(F)c1 + [H]             116.3
cyclopropyl    O=CCNc1cccc(C2CC2)c1         O=CCNc1cc[c]c(C2CC2)c1 + [H]         113.1
bromo          O=CCNc1cccc(Br)c1            O=CCNc1cc[c]c(Br)c1 + [H]            115.2
hydroxymethyl  O=CCNc1cccc(CO)c1            O=CCNc1cc[c]c(CO)c1 + [H]            113.8
phenyl         O=CCNc1cccc(-c2ccccc2)c1     O=CCNc1cc[c]c(-c2ccccc2)c1 + [H]     113.7
aminomethyl    NCc1cccc(NCC=O)c1            NCc1[c]ccc(NCC=O)c1 + [H]            113.6
methylthio     CSc1cccc(NCC=O)c1            CSc1[c]ccc(NCC=O)c1 + [H]            113.3

substituent     molecule                         product                                   bond dissociation enthalpy (kcal/mol)
4-methylphenyl  Cc1ccc(-c2cccc(CC(F)(F)F)c2)cc1  Cc1ccc(-c2cccc([CH]C(F)(F)F)c2)cc1 + [H]  91.7
isopropyl       CC(C)c1cccc(CC(F)(F)F)c1         CC(C)c1cccc([CH]C(F)(F)F)c1 + [H]         91.4
carbamoyl       NC(=O)c1cccc(CC(F)(F)F)c1        NC(=O)c1cccc([CH]C(F)(F)F)c1 + [H]        92.2
2-oxopropyl     CC(=O)Cc1cccc(CC(F)(F)F)c1       CC(=O)Cc1cccc([CH]C(F)(F)F)c1 + [H]       91.8
H               FC(F)(F)Cc1ccccc1                FC(F)(F)[CH]c1ccccc1 + [H]                91.7
nitrosooxy      O=NOc1cccc(CC(F)(F)F)c1          O=NOc1cccc([CH]C(F)(F)F)c1 + [H]          91.9
allyl           C=CCc1cccc(CC(F)(F)F)c1          C=CCc1cccc([CH]C(F)(F)F)c1 + [H]          91.6
phosphonooxy    O=P(O)(O)Oc1cccc(CC(F)(F)F)c1    O=P(O)(O)Oc1cccc([CH]C(F)(F)F)c1 + [H]    92.1
acetamido       CC(=O)Nc1cccc(CC(F)(F)F)c1       CC(=O)Nc1cccc([CH]C(F)(F)F)c1 + [H]       91.7

**Proton affinity**

substituent     molecule                product                     proton affinity (kcal/mol)
difluoromethyl  CC(=O)OCCC(F)F          CC(=O)[OH+]CCC(F)F          180.4
2-furyl         CC(=O)OCCc1ccco1        CC(=O)[OH+]CCc1ccco1        188.2
cyano           CC(=O)OCCC#N            CC(=O)[OH+]CCC#N            175.3
cyclobutyl      CC(=O)OCCC1CCC1         CC(=O)[OH+]CCC1CCC1         183.5
4-cyanophenyl   CC(=O)OCCc1ccc(C#N)cc1  CC(=O)[OH+]CCc1ccc(C#N)cc1  180.4
isopropyl       CC(=O)OCCC(C)C          CC(=O)[OH+]CCC(C)C          183.3
phenyl          CC(=O)OCCc1ccccc1       CC(=O)[OH+]CCc1ccccc1       188.0
isopropenyl     C=C(C)CCOC(C)=O         C=C(C)CC[OH+]C(C)=O         186.2
tert-butyl      CC(=O)OCCC(C)(C)C       CC(=O)[OH+]CCC(C)(C)C       183.2
vinyl           C=CCCOC(C)=O            C=CCC[OH+]C(C)=O            184.9
methoxy         COCCOC(C)=O             COCC[OH+]C(C)=O             187.4
methylthio      CSCCOC(C)=O             CSCC[OH+]C(C)=O             186.6